Computed reaction energies (isolated molecules, 298.15 K, ±0.6 kcal/mol)

| reaction | type | ΔH (kcal/mol) | ΔG (kcal/mol) |
| --- | --- | --- | --- |
| CC1CCC(C(=O)O)C1 = CC1CCCC1 (methylcyclopentane) + O=C=O (carbon dioxide) | loss of carbon dioxide | -4.6 | -15.7 |
| CC1CCC(C(=O)O)C1 + ClCl (chlorine) = CC1CC(C(=O)O)CC1Cl + Cl (hydrogen chloride) | chlorination of a saturated carbon | -31.9 | -31.1 |